Bond dissociation enthalpy by substituent, calculated (isolated molecules, 298.15 K, machine-learned potential, ±0.02 eV):

substituent,molecule,product,bond dissociation enthalpy (eV)
dimethylphosphino,CP(C)COC(=N)CBr,CP(C)[CH]OC(=N)CBr + [H],4.122
H,COC(=N)CBr,[CH2]OC(=N)CBr + [H],4.316
dimethylamino,CN(C)COC(=N)CBr,CN(C)[CH]OC(=N)CBr + [H],4.183
cyano,N#CCOC(=N)CBr,N#C[CH]OC(=N)CBr + [H],3.929
difluoromethyl,N=C(CBr)OCC(F)F,N=C(CBr)O[CH]C(F)F + [H],4.329
tert-butyl,CC(C)(C)COC(=N)CBr,CC(C)(C)[CH]OC(=N)CBr + [H],4.294
vinyl,C=CCOC(=N)CBr,C=C[CH]OC(=N)CBr + [H],3.618
methylsulfinyl,CS(=O)COC(=N)CBr,CS(=O)[CH]OC(=N)CBr + [H],4.261

substituent,molecule,product,bond dissociation enthalpy (eV)
trifluoromethyl,NCN1CCC(C(F)(F)F)C1,NCN1[CH]CC(C(F)(F)F)C1 + [H],3.975
aminomethyl,NCC1CCN(CN)C1,NCC1C[CH]N(CN)C1 + [H],3.942
mercapto,NCN1CCC(S)C1,NCN1[CH]CC(S)C1 + [H],3.929
acetoxy,CC(=O)OC1CCN(CN)C1,CC(=O)OC1C[CH]N(CN)C1 + [H],3.959
methoxy,COC1CCN(CN)C1,COC1C[CH]N(CN)C1 + [H],3.965
chloro,NCN1CCC(Cl)C1,NCN1[CH]CC(Cl)C1 + [H],3.923
vinyl,C=CC1CCN(CN)C1,C=CC1C[CH]N(CN)C1 + [H],3.956
ethynyl,C#CC1CCN(CN)C1,C#CC1C[CH]N(CN)C1 + [H],3.916
acetamido,CC(=O)NC1CCN(CN)C1,CC(=O)NC1C[CH]N(CN)C1 + [H],3.961
H,NCN1CCCC1,NCN1[CH]CCC1 + [H],3.922
bromo,NCN1CCC(Br)C1,NCN1[CH]CC(Br)C1 + [H],3.924
ethyl,CCC1CCN(CN)C1,CCC1C[CH]N(CN)C1 + [H],3.933
dimethylamino,CN(C)C1CCN(CN)C1,CN(C)C1C[CH]N(CN)C1 + [H],3.933
methylsulfonyl,CS(=O)(=O)C1CCN(CN)C1,CS(=O)(=O)C1C[CH]N(CN)C1 + [H],3.961
cyclopropyl,NCN1CCC(C2CC2)C1,NCN1[CH]CC(C2CC2)C1 + [H],3.932
isopropyl,CC(C)C1CCN(CN)C1,CC(C)C1C[CH]N(CN)C1 + [H],3.906
phenyl,NCN1CCC(c2ccccc2)C1,NCN1[CH]CC(c2ccccc2)C1 + [H],3.961
hydroxymethyl,NCN1CCC(CO)C1,NCN1[CH]CC(CO)C1 + [H],4.009
cyano,N#CC1CCN(CN)C1,N#CC1C[CH]N(CN)C1 + [H],3.953
amino,NCN1CCC(N)C1,NCN1[CH]CC(N)C1 + [H],3.921
methylthio,CSC1CCN(CN)C1,CSC1C[CH]N(CN)C1 + [H],3.957
methyl,CC1CCN(CN)C1,CC1C[CH]N(CN)C1 + [H],3.907
methoxycarbonyl,COC(=O)C1CCN(CN)C1,COC(=O)C1C[CH]N(CN)C1 + [H],3.940
benzyl,NCN1CCC(Cc2ccccc2)C1,NCN1[CH]CC(Cc2ccccc2)C1 + [H],3.932
carboxy,NCN1CCC(C(=O)O)C1,NCN1[CH]CC(C(=O)O)C1 + [H],3.980
nitro,NCN1CCC([N+](=O)[O-])C1,NCN1[CH]CC([N+](=O)[O-])C1 + [H],3.969
carbamoyl,NCN1CCC(C(N)=O)C1,NCN1[CH]CC(C(N)=O)C1 + [H],4.033
tert-butyl,CC(C)(C)C1CCN(CN)C1,CC(C)(C)C1C[CH]N(CN)C1 + [H],3.949
formyl,NCN1CCC(C=O)C1,NCN1[CH]CC(C=O)C1 + [H],3.971
acetyl,CC(=O)C1CCN(CN)C1,CC(=O)C1C[CH]N(CN)C1 + [H],3.952
hydroxy,NCN1CCC(O)C1,NCN1[CH]CC(O)C1 + [H],3.932
fluoro,NCN1CCC(F)C1,NCN1[CH]CC(F)C1 + [H],3.948

substituent,molecule,product,bond dissociation enthalpy (eV)
phenyl,Fc1cccc2cc(-c3ccccc3)[nH]c12,Fc1cc[c]c2cc(-c3ccccc3)[nH]c12 + [H],4.945
tert-butyl,CC(C)(C)c1cc2cccc(F)c2[nH]1,CC(C)(C)c1cc2[c]ccc(F)c2[nH]1 + [H],4.938
formyl,O=Cc1cc2cccc(F)c2[nH]1,O=Cc1cc2[c]ccc(F)c2[nH]1 + [H],4.957
ethynyl,C#Cc1cc2cccc(F)c2[nH]1,C#Cc1cc2[c]ccc(F)c2[nH]1 + [H],4.952
methylthio,CSc1cc2cccc(F)c2[nH]1,CSc1cc2[c]ccc(F)c2[nH]1 + [H],4.945
methoxycarbonyl,COC(=O)c1cc2cccc(F)c2[nH]1,COC(=O)c1cc2[c]ccc(F)c2[nH]1 + [H],4.954
hydroxy,Oc1cc2cccc(F)c2[nH]1,Oc1cc2[c]ccc(F)c2[nH]1 + [H],4.944
methylsulfonyl,CS(=O)(=O)c1cc2cccc(F)c2[nH]1,CS(=O)(=O)c1cc2[c]ccc(F)c2[nH]1 + [H],4.965
isopropyl,CC(C)c1cc2cccc(F)c2[nH]1,CC(C)c1cc2[c]ccc(F)c2[nH]1 + [H],4.938
ethyl,CCc1cc2cccc(F)c2[nH]1,CCc1cc2[c]ccc(F)c2[nH]1 + [H],4.938
amino,Nc1cc2cccc(F)c2[nH]1,Nc1cc2[c]ccc(F)c2[nH]1 + [H],4.940
acetoxy,CC(=O)Oc1cc2cccc(F)c2[nH]1,CC(=O)Oc1cc2[c]ccc(F)c2[nH]1 + [H],4.947
carboxy,O=C(O)c1cc2cccc(F)c2[nH]1,O=C(O)c1cc2[c]ccc(F)c2[nH]1 + [H],4.957
hydroxymethyl,OCc1cc2cccc(F)c2[nH]1,OCc1cc2[c]ccc(F)c2[nH]1 + [H],4.942
fluoro,Fc1cc2cccc(F)c2[nH]1,Fc1cc2[c]ccc(F)c2[nH]1 + [H],4.953
H,Fc1cccc2cc[nH]c12,Fc1cc[c]c2cc[nH]c12 + [H],4.942
trifluoromethyl,Fc1cccc2cc(C(F)(F)F)[nH]c12,Fc1cc[c]c2cc(C(F)(F)F)[nH]c12 + [H],4.961
vinyl,C=Cc1cc2cccc(F)c2[nH]1,C=Cc1cc2[c]ccc(F)c2[nH]1 + [H],4.946
cyano,N#Cc1cc2cccc(F)c2[nH]1,N#Cc1cc2[c]ccc(F)c2[nH]1 + [H],4.967
cyclopropyl,Fc1cccc2cc(C3CC3)[nH]c12,Fc1cc[c]c2cc(C3CC3)[nH]c12 + [H],4.939
acetamido,CC(=O)Nc1cc2cccc(F)c2[nH]1,CC(=O)Nc1cc2[c]ccc(F)c2[nH]1 + [H],4.941
aminomethyl,NCc1cc2cccc(F)c2[nH]1,NCc1cc2[c]ccc(F)c2[nH]1 + [H],4.936
nitro,O=[N+]([O-])c1cc2cccc(F)c2[nH]1,O=[N+]([O-])c1cc2[c]ccc(F)c2[nH]1 + [H],4.973
methyl,Cc1cc2cccc(F)c2[nH]1,Cc1cc2[c]ccc(F)c2[nH]1 + [H],4.939
methoxy,COc1cc2cccc(F)c2[nH]1,COc1cc2[c]ccc(F)c2[nH]1 + [H],4.942
chloro,Fc1cccc2cc(Cl)[nH]c12,Fc1cc[c]c2cc(Cl)[nH]c12 + [H],4.954
bromo,Fc1cccc2cc(Br)[nH]c12,Fc1cc[c]c2cc(Br)[nH]c12 + [H],4.955
dimethylamino,CN(C)c1cc2cccc(F)c2[nH]1,CN(C)c1cc2[c]ccc(F)c2[nH]1 + [H],4.938
benzyl,Fc1cccc2cc(Cc3ccccc3)[nH]c12,Fc1cc[c]c2cc(Cc3ccccc3)[nH]c12 + [H],4.938
acetyl,CC(=O)c1cc2cccc(F)c2[nH]1,CC(=O)c1cc2[c]ccc(F)c2[nH]1 + [H],4.952